# Conformers (calculated, isolated molecules, atoms numbered as in the SMILES, hydrogens last, ±0.4 kJ/mol)

## N#Cc1nc(Br)c(C(=O)/N=N/c2ccccc2)cc1CO

conformer: shape | relative energy (kJ/mol)
1: C5-C7-C8-O9 126°; C7-C8-N10-N11 -28°; N10-N11-C12-C13 4°; C18-C19-C20-O21 -4°; C19-C20-O21-H30 178° | 0.00
2: C5-C7-C8-O9 -130°; C7-C8-N10-N11 38°; N10-N11-C12-C13 3°; C18-C19-C20-O21 -113°; C19-C20-O21-H30 -82° | 1.72
3: C5-C7-C8-O9 157°; C7-C8-N10-N11 136°; N10-N11-C12-C13 7°; C18-C19-C20-O21 -1°; C19-C20-O21-H30 178° | 2.81
4: C5-C7-C8-O9 -31°; C7-C8-N10-N11 -115°; N10-N11-C12-C13 9°; C18-C19-C20-O21 -1°; C19-C20-O21-H30 179° | 7.14

## N#Cc1nc(Br)cc(S[C@@H](N)CCN2CC[C@@H]3CC[C@@H]32)n1

1: C7-C8-S9-C10 179°; C8-S9-C10-N11 160°; S9-C10-N11-H24 -57°; S9-C10-C12-C13 -54°; C10-C12-C13-N14 -57°; hydrogen bond N11-H···N14 2.16 Å | 0.00
2: C7-C8-S9-C10 178°; C8-S9-C10-N11 70°; S9-C10-N11-H24 62°; S9-C10-C12-C13 -55°; C10-C12-C13-N14 -55°; hydrogen bond N11-H···N14 2.21 Å | 4.11
3: C7-C8-S9-C10 -164°; C8-S9-C10-N11 -72°; S9-C10-N11-H24 -54°; S9-C10-C12-C13 47°; C10-C12-C13-N14 177° | 8.66
4: C7-C8-S9-C10 180°; C8-S9-C10-N11 143°; S9-C10-N11-H24 -55°; S9-C10-C12-C13 66°; C10-C12-C13-N14 177° | 13.54
5: C7-C8-S9-C10 -176°; C8-S9-C10-N11 160°; S9-C10-N11-H24 -180°; S9-C10-C12-C13 -172°; C10-C12-C13-N14 -42° | 15.86

## N#Cc1nc(Br)cc(S[C@@H](N)CCN2CC[C@@H]3CC[C@H]32)n1

1: C7-C8-S9-C10 -3°; C8-S9-C10-N11 162°; S9-C10-N11-H24 60°; S9-C10-C12-C13 158°; C10-C12-C13-N14 -76° | 0.00
2: C7-C8-S9-C10 173°; C8-S9-C10-N11 159°; S9-C10-N11-H24 -60°; S9-C10-C12-C13 172°; C10-C12-C13-N14 -69° | 5.68
3: C7-C8-S9-C10 7°; C8-S9-C10-N11 72°; S9-C10-N11-H24 -59°; S9-C10-C12-C13 65°; C10-C12-C13-N14 53° | 9.45
4: C7-C8-S9-C10 -178°; C8-S9-C10-N11 -60°; S9-C10-N11-H24 -56°; S9-C10-C12-C13 168°; C10-C12-C13-N14 -176° | 9.66

## N#Cc1nc(Br)cc(S[C@@H](N)CCN2CC[C@H]3CC[C@@H]32)n1

1: C7-C8-S9-C10 176°; C8-S9-C10-N11 71°; S9-C10-N11-H24 58°; S9-C10-C12-C13 64°; C10-C12-C13-N14 51° | 0.00
2: C7-C8-S9-C10 177°; C8-S9-C10-N11 -57°; S9-C10-N11-H24 -56°; S9-C10-C12-C13 53°; C10-C12-C13-N14 50° | 3.65
3: C7-C8-S9-C10 -178°; C8-S9-C10-N11 66°; S9-C10-N11-H24 59°; S9-C10-C12-C13 62°; C10-C12-C13-N14 170° | 7.53
4: C7-C8-S9-C10 -177°; C8-S9-C10-N11 158°; S9-C10-N11-H24 -61°; S9-C10-C12-C13 -160°; C10-C12-C13-N14 -47° | 8.03
5: C7-C8-S9-C10 25°; C8-S9-C10-N11 -69°; S9-C10-N11-H24 -57°; S9-C10-C12-C13 40°; C10-C12-C13-N14 -90° | 15.59

## N#Cc1nc(Br)cc(S[C@@H](N)CCN2CC[C@H]3CC[C@H]32)n1

1: C7-C8-S9-C10 -179°; C8-S9-C10-N11 69°; S9-C10-N11-H24 61°; S9-C10-C12-C13 -57°; C10-C12-C13-N14 -56°; hydrogen bond N11-H···N14 2.21 Å | 0.00
2: C7-C8-S9-C10 -175°; C8-S9-C10-N11 -64°; S9-C10-N11-H24 -53°; S9-C10-C12-C13 49°; C10-C12-C13-N14 168° | 14.31
3: C7-C8-S9-C10 -174°; C8-S9-C10-N11 -61°; S9-C10-N11-H24 -56°; S9-C10-C12-C13 169°; C10-C12-C13-N14 -178°; hydrogen bond N11-H···N21 2.30 Å | 14.41
4: C7-C8-S9-C10 178°; C8-S9-C10-N11 73°; S9-C10-N11-H24 59°; S9-C10-C12-C13 67°; C10-C12-C13-N14 65° | 17.83
5: C7-C8-S9-C10 -179°; C8-S9-C10-N11 66°; S9-C10-N11-H24 58°; S9-C10-C12-C13 170°; C10-C12-C13-N14 -173° | 18.31

## N#Cc1nc(C(=O)OC[C@@H]2N[C@H](B(O)O)NC[C@@H]2C=O)c(Cl)s1

1: N4-C5-C6-O7 -171°; C5-C6-O8-C9 167°; C6-O8-C9-C10 -90°; O8-C9-C10-N11 59°; N11-C12-B13-O14 -147°; C9 on C10 equatorial; B13 on C12 equatorial; C19 on C18 axial; hydrogen bond O14-H···N16 2.27 Å; hydrogen bond N16-H···O20 2.27 Å | 0.00
2: N4-C5-C6-O7 26°; C5-C6-O8-C9 -174°; C6-O8-C9-C10 174°; O8-C9-C10-N11 -62°; N11-C12-B13-O14 37°; C9 on C10 equatorial; B13 on C12 equatorial; C19 on C18 axial | 1.54
3: N4-C5-C6-O7 -177°; C5-C6-O8-C9 -178°; C6-O8-C9-C10 83°; O8-C9-C10-N11 170°; N11-C12-B13-O14 35°; C9 on C10 equatorial; B13 on C12 equatorial; C19 on C18 axial; hydrogen bond O15-H···N16 2.28 Å | 3.15
4: N4-C5-C6-O7 178°; C5-C6-O8-C9 -171°; C6-O8-C9-C10 131°; O8-C9-C10-N11 65°; N11-C12-B13-O14 62°; C9 on C10 equatorial; B13 on C12 equatorial; C19 on C18 axial | 33.27
5: N4-C5-C6-O7 28°; C5-C6-O8-C9 -175°; C6-O8-C9-C10 177°; O8-C9-C10-N11 -61°; N11-C12-B13-O14 52°; hydrogen bond O15-H···N16 2.20 Å | 35.71